Computed enthalpies of homolysis (gas phase, 298.15 K, some bonds left out, from a machine-learned potential, ±2 kJ/mol)

C=CC(NC=CCF)c1ccc([N+](=O)[O-])cc1

| bond | radicals formed | enthalpy of homolysis (kJ/mol) |
| --- | --- | --- |
| C-H | C=CC(NC=CCF)c1c[c]c([N+](=O)[O-])cc1 + hydrogen atom ([H]) | 483.1 |
| C-H | C=CC(NC=CCF)c1[c]cc([N+](=O)[O-])cc1 + hydrogen atom ([H]) | 475.2 |
| C-H | [CH]=CC(NC=CCF)c1ccc([N+](=O)[O-])cc1 + hydrogen atom ([H]) | 468.4 |
| C-H | C=CC(NC=[C]CF)c1ccc([N+](=O)[O-])cc1 + hydrogen atom ([H]) | 465.0 |
| C-H | C=[C]C(NC=CCF)c1ccc([N+](=O)[O-])cc1 + hydrogen atom ([H]) | 459.7 |
| C-H | C=CC(N[C]=CCF)c1ccc([N+](=O)[O-])cc1 + hydrogen atom ([H]) | 453.8 |
| C-C | [CH]=CNC(C=C)c1ccc([N+](=O)[O-])cc1 + [CH2]F | 440.8 |
| C-N | C=CC([NH])c1ccc([N+](=O)[O-])cc1 + [CH]=CCF | 428.4 |
| C-F | [CH2]C=CNC(C=C)c1ccc([N+](=O)[O-])cc1 + fluorine atom ([F]) | 404.0 |
| N-H | C=CC([N]C=CCF)c1ccc([N+](=O)[O-])cc1 + hydrogen atom ([H]) | 361.5 |
| C-H | C=CC(NC=C[CH]F)c1ccc([N+](=O)[O-])cc1 + hydrogen atom ([H]) | 352.1 |
| C-C | C=C[CH]NC=CCF + O=[N+]([O-])c1cc[c]cc1 | 342.1 |
| C-C | vinyl radical ([CH]=C) + O=[N+]([O-])c1ccc([CH]NC=CCF)cc1 | 330.4 |
| C-H | C=C[C](NC=CCF)c1ccc([N+](=O)[O-])cc1 + hydrogen atom ([H]) | 316.2 |
| C-N | C=C[CH]c1ccc([N+](=O)[O-])cc1 + [NH]C=CCF | 208.8 |

[N-]=[N+]=CC(=O)CC(N)=O

| bond | radicals formed | enthalpy of homolysis (kJ/mol) |
| --- | --- | --- |
| N-H | [N-]=[N+]=CC(=O)CC([NH])=O + hydrogen atom ([H]) | 479.9 |
| C-H | [N-]=[N+]=[C]C(=O)CC(N)=O + hydrogen atom ([H]) | 449.3 |
| C-N | [N-]=[N+]=CC(=O)C[C]=O + amino radical ([NH2]) | 427.7 |
| C-H | [N-]=[N+]=CC(=O)[CH]C(N)=O + hydrogen atom ([H]) | 382.6 |
| C-C | [CH]=[N+]=[N-] + NC(=O)C[C]=O | 381.7 |
| C-C | [CH2]C(=O)C=[N+]=[N-] + N[C]=O | 350.4 |
| C-C | [N-]=[N+]=C[C]=O + [CH2]C(N)=O | 342.7 |